## Computed conformers (isolated molecules, atoms numbered as in the SMILES, hydrogens last, ±0.004 eV)

### NC(=O)OB(O)c1nncs1

{"conformer": "1", "shape": "H12-N1-C2-O3 0°; N1-C2-O4-B5 179°; C2-O4-B5-O6 1°; O4-B5-O6-H14 0°; O4-B5-C7-N8 0°; hydrogen bond O6-H···O3 1.85 Å", "relative_energy_ev": 0.000}
{"conformer": "2", "shape": "H12-N1-C2-O3 5°; N1-C2-O4-B5 -175°; C2-O4-B5-O6 -176°; O4-B5-O6-H14 -178°; O4-B5-C7-N8 176°; hydrogen bond O6-H···N8 2.14 Å", "relative_energy_ev": 0.110}
{"conformer": "3", "shape": "H12-N1-C2-O3 170°; N1-C2-O4-B5 10°; C2-O4-B5-O6 1°; O4-B5-O6-H14 -180°; O4-B5-C7-N8 179°; hydrogen bond N1-H···O6 1.98 Å", "relative_energy_ev": 0.182}
{"conformer": "4", "shape": "H12-N1-C2-O3 -15°; N1-C2-O4-B5 -141°; C2-O4-B5-O6 -150°; O4-B5-O6-H14 7°; O4-B5-C7-N8 20°", "relative_energy_ev": 0.267}

### CCc1c(CO)cnn1CSc1c(Cl)cccc1B(O)O

{"conformer": "1", "shape": "C1-C2-C3-C4 95°; C3-C4-C5-O6 57°; C4-C5-O6-H29 46°; N8-N9-C10-S11 76°; N9-C10-S11-C12 68°; hydrogen bond O6-H···O20 2.04 Å", "relative_energy_ev": 0.000}
{"conformer": "2", "shape": "C1-C2-C3-C4 88°; C3-C4-C5-O6 63°; C4-C5-O6-H29 51°; N8-N9-C10-S11 -48°; N9-C10-S11-C12 -61°; hydrogen bond O20-H···N8 1.87 Å", "relative_energy_ev": 0.113}
{"conformer": "3", "shape": "C1-C2-C3-C4 -98°; C3-C4-C5-O6 -75°; C4-C5-O6-H29 -179°; N8-N9-C10-S11 77°; N9-C10-S11-C12 -172°", "relative_energy_ev": 0.310}
{"conformer": "4", "shape": "C1-C2-C3-C4 -99°; C3-C4-C5-O6 -63°; C4-C5-O6-H29 -37°; N8-N9-C10-S11 -100°; N9-C10-S11-C12 52°; hydrogen bond O6-H···O20 2.07 Å", "relative_energy_ev": 0.371}
{"conformer": "5", "shape": "C1-C2-C3-C4 -56°; C3-C4-C5-O6 -50°; C4-C5-O6-H29 -52°; N8-N9-C10-S11 80°; N9-C10-S11-C12 72°", "relative_energy_ev": 0.474}

### CN(C)[C@H]1C[C@H]1Cn1cccn1

{"conformer": "1", "shape": "C1-N2-C4-C5 -164°; C5-C6-C7-N8 151°; C6-C7-N8-C9 -130°", "relative_energy_ev": 0.000}
{"conformer": "2", "shape": "C1-N2-C4-C5 75°; C5-C6-C7-N8 153°; C6-C7-N8-C9 -128°", "relative_energy_ev": 0.000}
{"conformer": "3", "shape": "C1-N2-C4-C5 75°; C5-C6-C7-N8 156°; C6-C7-N8-C9 -124°", "relative_energy_ev": 0.001}
{"conformer": "4", "shape": "C1-N2-C4-C5 81°; C5-C6-C7-N8 -77°; C6-C7-N8-C9 101°", "relative_energy_ev": 0.028}

### CN(C)[C@H]1C[C@@H]1Cn1cccn1

{"conformer": "1", "shape": "C1-N2-C4-C5 -153°; C5-C6-C7-N8 -147°; C6-C7-N8-C9 -84°", "relative_energy_ev": 0.000}
{"conformer": "2", "shape": "C1-N2-C4-C5 -152°; C5-C6-C7-N8 -148°; C6-C7-N8-C9 100°", "relative_energy_ev": 0.001}
{"conformer": "3", "shape": "C1-N2-C4-C5 -152°; C5-C6-C7-N8 82°; C6-C7-N8-C9 -98°", "relative_energy_ev": 0.047}
{"conformer": "4", "shape": "C1-N2-C4-C5 -154°; C5-C6-C7-N8 -31°; C6-C7-N8-C9 92°", "relative_energy_ev": 0.048}

### CCOCN(C)c1cc(NC)cc(C(F)(F)F)c1Cl

{"conformer": "1", "shape": "C1-C2-O3-C4 179°; C2-O3-C4-N5 174°; O3-C4-N5-C6 -61°; C4-N5-C7-C8 -29°; C8-C9-N10-C11 18°", "relative_energy_ev": 0.000}
{"conformer": "2", "shape": "C1-C2-O3-C4 -171°; C2-O3-C4-N5 98°; O3-C4-N5-C6 64°; C4-N5-C7-C8 109°; C8-C9-N10-C11 167°", "relative_energy_ev": 0.009}
{"conformer": "3", "shape": "C1-C2-O3-C4 -179°; C2-O3-C4-N5 -176°; O3-C4-N5-C6 -63°; C4-N5-C7-C8 -109°; C8-C9-N10-C11 16°", "relative_energy_ev": 0.014}
{"conformer": "4", "shape": "C1-C2-O3-C4 -179°; C2-O3-C4-N5 -176°; O3-C4-N5-C6 -62°; C4-N5-C7-C8 -110°; C8-C9-N10-C11 -17°", "relative_energy_ev": 0.018}